Computed binding of pairs of molecules (gas phase, best geometry found, against the relaxed molecules far apart, ±0.1 kcal/mol)

pair: interaction energy (kcal/mol)
O=C(S)[C@@H]1CO1 with CN (methylamine): -5.5
N/C=C/C=O with ClC(Cl)Cl (chloroform): -6.8
SCC1CCC1 with c1ccncc1 (pyridine): -4.5
C/N=C/COC with c1ccccc1 (benzene): -3.9

17
O=C(S)[C@@H]1CO1 and CN, interaction energy -5.5 kcal/mol
O -1.7761 2.1663 2.3339
C -1.2279 1.5158 1.4778
S -1.8867 -0.0324 0.9448
C 0.0159 2.0526 0.8269
C 0.1324 2.1095 -0.6335
O 0.8765 1.1607 0.1323
H -0.9282 -0.3752 0.0520
H 0.5077 2.8043 1.4312
H -0.6597 1.6823 -1.2355
H 0.7194 2.9007 -1.0787
C 0.5706 -2.6956 -0.2069
N 0.3603 -1.5623 -1.1088
H -0.2302 -3.4184 -0.3490
H 1.5248 -3.2090 -0.3448
H 0.5178 -2.3443 0.8218
H 0.3821 -1.8711 -2.0706
H 1.1014 -0.8839 -0.9931

15
N/C=C/C=O and ClC(Cl)Cl, interaction energy -6.8 kcal/mol
N 2.3909 -0.8741 1.5419
C 1.5371 0.1733 1.4356
C 0.3526 0.1717 0.7860
C -0.4454 1.3706 0.7960
O -1.5141 1.5129 0.2229
H 2.2441 -1.6850 0.9697
H 3.3252 -0.7166 1.8641
H 1.8525 1.0692 1.9571
H -0.0086 -0.6967 0.2506
H -0.0215 2.2099 1.3776
Cl -2.0668 -2.0346 -1.4391
C -1.9598 -0.4254 -2.1593
Cl -3.2534 -0.1793 -3.3232
Cl -0.3840 -0.1991 -2.9195
H -2.0488 0.3031 -1.3604